Computed bonds broken and formed (gas phase, 298.15 K, bond dissociation enthalpies in kcal/mol, from a machine-learned potential, ±0.5 kcal/mol)

C#CN1CCN(S)CC1 + OO → C#CO + ON1CCN(S)CC1: ΔH -20.8 kcal/mol
  broken: C-N in C#CN1CCN(S)CC1 115.0, O-O in OO 50.1
  formed: C-O in C#CO 122.4, N-O in ON1CCN(S)CC1 63.5

C=CN1CCN(C)CC1 + ClCl → CCl + C=CN1CCN(Cl)CC1: ΔH -3.9 kcal/mol
  broken: C-N in C=CN1CCN(C)CC1 81.2, Cl-Cl in ClCl 57.8
  formed: C-Cl in CCl 83.6, N-Cl in C=CN1CCN(Cl)CC1 59.3

CCN1CCN(N)CC1 + N → NCN1CCN(N)CC1 + C: ΔH 3.5 kcal/mol
  broken: C-C in CCN1CCN(N)CC1 81.8, N-H in N 107.2
  formed: C-N in NCN1CCN(N)CC1 80.8, C-H in C 104.7